Electron affinities of radicals, computed (isolated molecules, 298.15 K, ±0.03 eV)

radical	anion	electron affinity (eV)
COC(=O)[CH]C(=O)c1cccc(C)c1	COC(=O)[CH-]C(=O)c1cccc(C)c1	2.876
COC(=O)[CH]C(=O)c1cccc(C=O)c1	COC(=O)[CH-]C(=O)c1cccc(C=O)c1	3.120
COC(=O)[CH]C(=O)c1cccc(CN)c1	COC(=O)[CH-]C(=O)c1cccc(CN)c1	2.910
COC(=O)CC(=O)c1cccc(C[NH])c1	COC(=O)CC(=O)c1cccc(C[NH-])c1	1.425